Acidities (calculated, gas phase, 298.15 K, machine-learned potential, ±2 kJ/mol):

COC1NCCN1:

ion formed: atom; deprotonation enthalpy (kJ/mol)
- COC1[N-]CCN1: N; 1593

COC1NCSC(Cl)(OC(=O)c2nnc(C(=O)O)o2)C1F:

- COC1NCSC(Cl)(OC(=O)c2nnc(C(=O)[O-])o2)C1F: O; 1323

COC1NCSCC1N:

- COC1[N-]CSCC1N: N; 1550
- COC1NCSCC1[NH-]: N; 1619

COC1OCCC1NO:

- COC1OCCC1N[O-]: O; 1563
- COC1OCCC1[N-]O: N; 1597

COC1OCCOC(N(C)c2cccs2)C1N:

- COC1OCCOC(N(C)c2cccs2)C1[NH-]: N; 1601